Bond lengths and angles, computed (isolated molecules, atoms numbered as in the SMILES, hydrogens last):

CC(C)(C/C=N\O)[C@@H]1CC[C@H]1[N+](=O)[O-]:

bond: length (Å)
C1-C2: 1.527
C2-C3: 1.529
C2-C4: 1.545
C4-C5: 1.495
C5=N6: 1.276
N6-O7: 1.407
C2-C8: 1.526
C8-C9: 1.548
C9-C10: 1.546
C10-C11: 1.533
C11-N12: 1.490
N12=O13: 1.221
N12-O14: 1.224
C11-C8: 1.540
C1-H15: 1.090
C1-H16: 1.090
C1-H17: 1.090
C3-H18: 1.091
C3-H19: 1.091
C3-H20: 1.091
C4-H21: 1.093
C4-H22: 1.089
C5-H23: 1.083
O7-H24: 0.960
C8-H25: 1.093
C9-H26: 1.085
C9-H27: 1.089
C10-H28: 1.087
C10-H29: 1.086
C11-H30: 1.085

angle: value (degrees)
C1-C2-C3: 109.0
C1-C2-C4: 107.5
C1-C2-C8: 112.3
C3-C2-C4: 110.8
C3-C2-C8: 108.6
C4-C2-C8: 108.5
C2-C4-C5: 114.1
C4-C5-N6: 128.0
C5-N6-O7: 111.9
C2-C8-C9: 122.6
C2-C8-C11: 120.0
C9-C8-C11: 87.4
C8-C9-C10: 87.8
C9-C10-C11: 87.7

COc1ccc([C@@H](N)C[Si](C)(C)C)cc1:

bond: length (Å)
C1-O2: 1.413
O2-C3: 1.360
C3:C4: 1.399
C4:C5: 1.381
C5:C6: 1.400
C6-C7: 1.509
C7-N8: 1.468
C7-C9: 1.530
C9-Si10: 1.884
Si10-C11: 1.871
Si10-C12: 1.868
Si10-C13: 1.872
C6:C14: 1.386
C14:C15: 1.398
C15:C3: 1.389
C1-H16: 1.092
C1-H17: 1.085
C1-H18: 1.092
C4-H19: 1.081
C5-H20: 1.081
C7-H21: 1.098
N8-H22: 1.013
N8-H23: 1.012
C9-H24: 1.095
C9-H25: 1.097
C11-H26: 1.091
C11-H27: 1.091
C11-H28: 1.091
C12-H29: 1.090
C12-H30: 1.092
C12-H31: 1.091
C13-H32: 1.091
C13-H33: 1.090
C13-H34: 1.091
C14-H35: 1.083
C15-H36: 1.079

angle: value (degrees)
C1-O2-C3: 116.9
O2-C3-C4: 115.6
O2-C3-C15: 124.6
C4-C3-C15: 119.8
C3-C4-C5: 120.1
C4-C5-C6: 121.0
C5-C6-C7: 120.4
C5-C6-C14: 118.2
C7-C6-C14: 121.4
C6-C7-N8: 108.9
C6-C7-C9: 112.0
N8-C7-C9: 108.6
C7-C9-Si10: 117.9
C9-Si10-C11: 106.8

C=C[C@@H](N)SC#N:

bond: length (Å)
C1=C2: 1.331
C2-C3: 1.496
C3-N4: 1.414
C3-S5: 1.904
S5-C6: 1.684
C6#N7: 1.163
C1-H8: 1.080
C1-H9: 1.080
C2-H10: 1.083
C3-H11: 1.088
N4-H12: 1.011
N4-H13: 1.011

angle: value (degrees)
C1-C2-C3: 124.0
C2-C3-N4: 114.2
C2-C3-S5: 103.4
N4-C3-S5: 114.8
C3-S5-C6: 96.0
S5-C6-N7: 177.0

CO[C@@H]1C[C@@H](OC)[C@H](C=O)[C@H](OC(F)(F)F)C1:

bond: length (Å)
C1-O2: 1.411
O2-C3: 1.414
C3-C4: 1.525
C4-C5: 1.521
C5-O6: 1.420
O6-C7: 1.412
C5-C8: 1.533
C8-C9: 1.514
C9=O10: 1.208
C8-C11: 1.525
C11-O12: 1.450
O12-C13: 1.335
C13-F14: 1.337
C13-F15: 1.343
C13-F16: 1.320
C11-C17: 1.513
C17-C3: 1.520
C1-H18: 1.094
C1-H19: 1.092
C1-H20: 1.086
C3-H21: 1.097
C4-H22: 1.089
C4-H23: 1.091
C5-H24: 1.093
C7-H25: 1.093
C7-H26: 1.086
C7-H27: 1.093
C8-H28: 1.095
C9-H29: 1.101
C11-H30: 1.090
C17-H31: 1.093
C17-H32: 1.089

angle: value (degrees)
C1-O2-C3: 113.4
O2-C3-C4: 112.2
O2-C3-C17: 106.3
C4-C3-C17: 110.8
C3-C4-C5: 112.0
C4-C5-O6: 107.1
C4-C5-C8: 111.1
O6-C5-C8: 110.8
C5-O6-C7: 113.5
C5-C8-C9: 112.0
C5-C8-C11: 109.5
C9-C8-C11: 112.4
C8-C9-O10: 123.5
C8-C11-O12: 109.4